## Dissociation curves (calculated, isolated molecules, molecules kept rigid in the shapes that they have in contact, zero with the same shapes far apart, ±0.4 kJ/mol)

### acetonitrile (CC#N) and cyclopentane (C1CCCC1), C···C

distance (Å): energy (kJ/mol)
3.19: -4.7
3.39: -9.5
3.59: -10.6
3.79: -10.0
3.99: -8.7
4.29: -6.6
4.59: -4.9
5.09: -2.9
5.59: -1.7
6.59: -0.7
7.59: -0.3
9.59: -0.1

### C=C=CC#N and formaldehyde (C=O), C···O

2.68: -11.7
2.88: -19.7
3.08: -21.5
3.28: -20.4
3.48: -18.2
3.78: -14.6
4.08: -11.4
4.58: -7.6
5.08: -5.2
6.08: -2.7
7.08: -1.6
9.08: -0.7

### N#C/C=C/C=O and acetylene (C#C), C···C

2.94: -4.4
3.14: -12.2
3.34: -13.9
3.54: -13.0
3.74: -11.3
4.04: -8.5
4.34: -6.3
4.84: -3.8
5.34: -2.4
6.34: -1.1
7.34: -0.6
9.34: -0.2

### C=C(C)[C@@H](F)Cl and tetrahydrofuran (C1CCOC1), C···O

2.79: -8.1
2.99: -19.0
3.19: -21.4
3.39: -20.1
3.59: -17.5
3.89: -13.4
4.19: -9.9
4.69: -6.0
5.19: -3.8
6.19: -1.7
7.19: -0.9
9.19: -0.3

### [SiH3][C@@H]1CSCS1 and dimethylamine (CNC), Si···N

2.43: -18.6
2.63: -29.7
2.83: -32.4
3.03: -30.9
3.23: -27.5
3.53: -21.4
3.83: -15.9
4.33: -9.3
4.83: -5.3
5.83: -1.8
6.83: -0.7
8.83: -0.2

### dimethyl sulfide (CSC) and dimethyl disulfide (CSSC), S···S

3.74: -12.2
3.94: -16.8
4.14: -18.0
4.34: -17.2
4.54: -15.5
4.84: -12.5
5.14: -9.6
5.64: -6.1
6.14: -3.8
7.14: -1.6
8.14: -0.7
10.14: -0.2